# Effects of one substituent (calculated, isolated molecules, 298.15 K, ±0.6 kcal/mol)

## Bond dissociation enthalpy

substituent	molecule	product	bond dissociation enthalpy (kcal/mol)
4-methylphenyl	Cc1ccc(C(N)C(=O)NCP(C)C)cc1	Cc1ccc([CH]C(=O)NCP(C)C)cc1 + [NH2]	73.0
4-chlorophenyl	CP(C)CNC(=O)C(N)c1ccc(Cl)cc1	CP(C)CNC(=O)[CH]c1ccc(Cl)cc1 + [NH2]	74.5
H	CP(C)CNC(=O)CN	[CH2]C(=O)NCP(C)C + [NH2]	84.8
methoxymethyl	COCC(N)C(=O)NCP(C)C	COC[CH]C(=O)NCP(C)C + [NH2]	85.9
trifluoromethyl	CP(C)CNC(=O)C(N)C(F)(F)F	CP(C)CNC(=O)[CH]C(F)(F)F + [NH2]	86.2
aminomethyl	CP(C)CNC(=O)C(N)CN	CP(C)CNC(=O)[CH]CN + [NH2]	86.5

## Proton affinity

substituent	molecule	product	proton affinity (kcal/mol)
bromo	CSc1cccc(NC(=O)CBr)c1	CSc1cccc(NC(=[OH+])CBr)c1	208.9
ethyl	CCCC(=O)Nc1cccc(SC)c1	CCCC(=[OH+])Nc1cccc(SC)c1	214.7
vinyl	C=CCC(=O)Nc1cccc(SC)c1	C=CCC(=[OH+])Nc1cccc(SC)c1	215.1
methylthio	CSCC(=O)Nc1cccc(SC)c1	CSCC(=[OH+])Nc1cccc(SC)c1	215.6
tert-butyl	CSc1cccc(NC(=O)CC(C)(C)C)c1	CSc1cccc(NC(=[OH+])CC(C)(C)C)c1	216.6
hydroxymethyl	CSc1cccc(NC(=O)CCO)c1	CSc1cccc(NC(=[OH+])CCO)c1	219.6
dimethylamino	CSc1cccc(NC(=O)CN(C)C)c1	CSc1cccc(NC(=[OH+])CN(C)C)c1	220.7
aminomethyl	CSc1cccc(NC(=O)CCN)c1	CSc1cccc(NC(=[OH+])CCN)c1	227.2